## Computed geometry (isolated molecules, Å, at the energy minimum)

### CC#C[C@@H]1CC[C@@H](Oc2ccccc2)CC1, C15H18O

Rotational constants (GHz): 1.810, 0.190, 0.179

34
CC#C[C@@H]1CC[C@@H](Oc2ccccc2)CC1 C15H18O
C 3.390 -0.779 -5.205
C 2.346 -0.542 -4.210
C 1.473 -0.346 -3.400
C 0.437 -0.093 -2.399
C 0.525 1.340 -1.861
C -0.546 1.605 -0.809
C -0.444 0.604 0.326
O -1.499 0.913 1.233
C -1.442 0.424 2.502
C -2.555 0.706 3.298
C -2.597 0.277 4.614
C -1.534 -0.442 5.158
C -0.432 -0.720 4.364
C -0.376 -0.295 3.037
C -0.562 -0.818 -0.201
C 0.517 -1.096 -1.243
H 2.958 -1.130 -6.140
H 3.942 0.137 -5.409
H 4.096 -1.529 -4.855
H -0.541 -0.213 -2.879
H 1.519 1.486 -1.429
H 0.431 2.048 -2.685
H -0.454 2.615 -0.410
H -1.541 1.519 -1.253
H 0.520 0.741 0.828
H -3.370 1.267 2.862
H -3.464 0.505 5.219
H -1.568 -0.778 6.184
H 0.400 -1.278 4.770
H 0.494 -0.532 2.444
H -1.553 -0.925 -0.650
H -0.500 -1.537 0.615
H 0.420 -2.111 -1.628
H 1.508 -1.022 -0.787

### O=S(=O)([C@H]1CCSCO1)[C@]1(B(O)O)Nc2nc[nH]c2[C@@H]1B(O)O, C9H15B2N3O7S2

Rotational constants (GHz): 0.387, 0.169, 0.160

38
O=S(=O)([C@H]1CCSCO1)[C@]1(B(O)O)Nc2nc[nH]c2[C@@H]1B(O)O C9H15B2N3O7S2
O -1.095 1.615 1.021
S -0.196 1.017 0.059
O -0.123 1.595 -1.256
C 1.475 1.026 0.717
C 1.896 2.450 1.036
C 3.310 2.458 1.603
S 3.420 1.462 3.111
C 2.718 -0.029 2.387
O 1.427 0.184 1.845
C -0.589 -0.735 -0.008
B -0.759 -1.342 1.463
O -0.266 -2.599 1.633
O -1.499 -0.750 2.425
N 0.496 -1.348 -0.798
C -0.081 -1.524 -2.081
N 0.423 -1.891 -3.289
C -0.628 -1.813 -4.086
N -1.764 -1.415 -3.433
C -1.398 -1.226 -2.124
C -1.976 -0.882 -0.791
B -3.053 0.316 -0.765
O -2.994 1.366 -1.614
O -4.160 0.235 0.021
H 2.096 0.583 -0.068
H 1.197 2.876 1.755
H 1.858 3.036 0.116
H 3.608 3.467 1.879
H 4.026 2.081 0.870
H 2.615 -0.765 3.178
H 3.381 -0.410 1.606
H -0.462 -2.942 2.508
H -1.651 0.186 2.229
H 0.790 -2.220 -0.373
H -0.624 -2.019 -5.142
H -2.653 -1.228 -3.858
H -2.480 -1.766 -0.374
H -2.117 1.486 -1.994
H -4.168 -0.533 0.592

### O=S(=O)([C@H]1CCSCO1)[C@@]1(B(O)O)Nc2nc[nH]c2[C@@H]1B(O)O, C9H15B2N3O7S2

Rotational constants (GHz): 0.369, 0.184, 0.158

38
O=S(=O)([C@H]1CCSCO1)[C@@]1(B(O)O)Nc2nc[nH]c2[C@@H]1B(O)O C9H15B2N3O7S2
O 1.731 1.631 -1.194
S 0.375 1.434 -0.704
O -0.699 1.989 -1.469
C 0.288 2.135 0.963
C -1.118 2.551 1.357
C -1.118 3.126 2.768
S -0.508 1.920 3.973
C 1.045 1.609 3.121
O 0.851 1.147 1.795
C 0.195 -0.334 -0.462
B 1.476 -1.031 0.258
O 2.747 -0.599 0.144
O 1.279 -2.177 0.958
N -1.067 -0.570 0.295
C -1.574 -1.746 -0.309
N -2.581 -2.609 -0.002
C -2.613 -3.409 -1.058
N -1.694 -3.071 -2.012
C -0.997 -2.007 -1.503
C -0.038 -0.943 -1.915
B 1.216 -1.345 -2.801
O 1.172 -2.582 -3.374
O 2.240 -0.510 -3.090
H 0.953 3.008 0.907
H -1.782 1.691 1.292
H -1.463 3.300 0.644
H -2.129 3.383 3.076
H -0.507 4.029 2.826
H 1.649 2.520 3.103
H 1.573 0.824 3.653
H 2.803 0.251 -0.304
H 0.390 -2.532 0.875
H -0.880 -0.660 1.287
H -3.262 -4.259 -1.169
H -1.486 -3.578 -2.853
H -0.591 -0.189 -2.499
H 1.933 -2.735 -3.939
H 2.191 0.340 -2.637